## Computed bond lengths and angles (gas phase, atoms numbered as in the SMILES, hydrogens last)

### NCC/C=N\CC1CC1

bond: length (Å)
N1-C2: 1.460
C2-C3: 1.526
C3-C4: 1.506
C4=N5: 1.271
N5-C6: 1.457
C6-C7: 1.504
C7-C8: 1.500
C8-C9: 1.507
C9-C7: 1.500

angle: value (degrees)
N1-C2-C3: 109.6
C2-C3-C4: 110.3
C3-C4-N5: 130.5
C4-N5-C6: 120.6
N5-C6-C7: 109.8
C6-C7-C8: 118.9
C6-C7-C9: 118.8
C8-C7-C9: 60.3
C7-C8-C9: 59.8
C8-C9-C7: 59.9

### NS(=O)(=O)[C@@H]1CC[C@@H]([N+](=O)[O-])C1

bond: length (Å)
N1-S2: 1.645
S2=O3: 1.429
S2=O4: 1.432
S2-C5: 1.775
C5-C6: 1.539
C6-C7: 1.528
C7-C8: 1.527
C8-N9: 1.506
N9=O10: 1.224
N9-O11: 1.220
C8-C12: 1.521
C12-C5: 1.547

angle: value (degrees)
N1-S2-O3: 108.3
N1-S2-O4: 107.3
N1-S2-C5: 103.2
O3-S2-O4: 121.1
O3-S2-C5: 107.6
O4-S2-C5: 107.9
S2-C5-C6: 111.9
S2-C5-C12: 108.4
C6-C5-C12: 106.7
C5-C6-C7: 104.6
C6-C7-C8: 103.8
C7-C8-N9: 107.8
C7-C8-C12: 104.5
N9-C8-C12: 111.2

### NS(=O)(=O)[C@@H]1CC[C@H]([N+](=O)[O-])C1

bond: length (Å)
N1-S2: 1.641
S2=O3: 1.429
S2=O4: 1.428
S2-C5: 1.771
C5-C6: 1.525
C6-C7: 1.528
C7-C8: 1.538
C8-N9: 1.501
N9=O10: 1.223
N9-O11: 1.220
C8-C12: 1.541
C12-C5: 1.531

angle: value (degrees)
N1-S2-O3: 107.4
N1-S2-O4: 108.2
N1-S2-C5: 103.6
O3-S2-O4: 121.8
O3-S2-C5: 107.3
O4-S2-C5: 107.1
S2-C5-C6: 114.7
S2-C5-C12: 113.6
C6-C5-C12: 104.6
C5-C6-C7: 101.7
C6-C7-C8: 105.3
C7-C8-N9: 109.8
C7-C8-C12: 106.4
N9-C8-C12: 109.8